Computed bond lengths and angles (gas phase, atoms numbered as in the SMILES, hydrogens last)

CCC(=O)c1c(N)cc(N)nc1C[C@@](C)(O)NO:

{"bond": "C1-C2", "length_angstrom": 1.528}
{"bond": "C2-C3", "length_angstrom": 1.517}
{"bond": "C3=O4", "length_angstrom": 1.225}
{"bond": "C3-C5", "length_angstrom": 1.482}
{"bond": "C5:C6", "length_angstrom": 1.421}
{"bond": "C6-N7", "length_angstrom": 1.367}
{"bond": "C6:C8", "length_angstrom": 1.389}
{"bond": "C8:C9", "length_angstrom": 1.390}
{"bond": "C9-N10", "length_angstrom": 1.373}
{"bond": "C9:N11", "length_angstrom": 1.338}
{"bond": "N11:C12", "length_angstrom": 1.340}
{"bond": "C12-C13", "length_angstrom": 1.503}
{"bond": "C13-C14", "length_angstrom": 1.538}
{"bond": "C14-C15", "length_angstrom": 1.515}
{"bond": "C14-O16", "length_angstrom": 1.401}
{"bond": "C14-N17", "length_angstrom": 1.475}
{"bond": "N17-O18", "length_angstrom": 1.440}
{"bond": "C12:C5", "length_angstrom": 1.397}

{"angle": "C1-C2-C3", "value_degrees": 109.5}
{"angle": "C2-C3-O4", "value_degrees": 118.7}
{"angle": "C2-C3-C5", "value_degrees": 120.6}
{"angle": "O4-C3-C5", "value_degrees": 120.4}
{"angle": "C3-C5-C6", "value_degrees": 119.0}
{"angle": "C3-C5-C12", "value_degrees": 123.3}
{"angle": "C6-C5-C12", "value_degrees": 117.6}
{"angle": "C5-C6-N7", "value_degrees": 121.2}
{"angle": "C5-C6-C8", "value_degrees": 118.3}
{"angle": "N7-C6-C8", "value_degrees": 120.4}
{"angle": "C6-C8-C9", "value_degrees": 119.1}
{"angle": "C8-C9-N10", "value_degrees": 121.1}
{"angle": "C8-C9-N11", "value_degrees": 123.1}
{"angle": "N10-C9-N11", "value_degrees": 115.8}

CCC(=O)c1cc(C(=O)NB(O)O)cn1CO:

{"bond": "C1-C2", "length_angstrom": 1.517}
{"bond": "C2-C3", "length_angstrom": 1.512}
{"bond": "C3=O4", "length_angstrom": 1.225}
{"bond": "C3-C5", "length_angstrom": 1.458}
{"bond": "C5:C6", "length_angstrom": 1.385}
{"bond": "C6:C7", "length_angstrom": 1.411}
{"bond": "C7-C8", "length_angstrom": 1.469}
{"bond": "C8=O9", "length_angstrom": 1.228}
{"bond": "C8-N10", "length_angstrom": 1.367}
{"bond": "N10-B11", "length_angstrom": 1.454}
{"bond": "B11-O12", "length_angstrom": 1.348}
{"bond": "B11-O13", "length_angstrom": 1.363}
{"bond": "C7:C14", "length_angstrom": 1.386}
{"bond": "C14:N15", "length_angstrom": 1.347}
{"bond": "N15-C16", "length_angstrom": 1.464}
{"bond": "C16-O17", "length_angstrom": 1.385}
{"bond": "N15:C5", "length_angstrom": 1.386}

{"angle": "C1-C2-C3", "value_degrees": 112.6}
{"angle": "C2-C3-O4", "value_degrees": 121.0}
{"angle": "C2-C3-C5", "value_degrees": 116.9}
{"angle": "O4-C3-C5", "value_degrees": 122.1}
{"angle": "C3-C5-C6", "value_degrees": 128.9}
{"angle": "C3-C5-N15", "value_degrees": 123.5}
{"angle": "C6-C5-N15", "value_degrees": 107.5}
{"angle": "C5-C6-C7", "value_degrees": 107.6}
{"angle": "C6-C7-C8", "value_degrees": 130.6}
{"angle": "C6-C7-C14", "value_degrees": 106.6}
{"angle": "C8-C7-C14", "value_degrees": 122.8}
{"angle": "C7-C8-O9", "value_degrees": 120.9}
{"angle": "C7-C8-N10", "value_degrees": 117.1}
{"angle": "O9-C8-N10", "value_degrees": 122.0}

CCC(=O)c1cc(C)co1:

{"bond": "C1-C2", "length_angstrom": 1.517}
{"bond": "C2-C3", "length_angstrom": 1.510}
{"bond": "C3=O4", "length_angstrom": 1.216}
{"bond": "C3-C5", "length_angstrom": 1.469}
{"bond": "C5:C6", "length_angstrom": 1.362}
{"bond": "C6:C7", "length_angstrom": 1.428}
{"bond": "C7-C8", "length_angstrom": 1.492}
{"bond": "C7:C9", "length_angstrom": 1.361}
{"bond": "C9:O10", "length_angstrom": 1.356}
{"bond": "O10:C5", "length_angstrom": 1.365}

{"angle": "C1-C2-C3", "value_degrees": 112.6}
{"angle": "C2-C3-O4", "value_degrees": 123.0}
{"angle": "C2-C3-C5", "value_degrees": 117.3}
{"angle": "O4-C3-C5", "value_degrees": 119.8}
{"angle": "C3-C5-C6", "value_degrees": 131.5}
{"angle": "C3-C5-O10", "value_degrees": 118.3}
{"angle": "C6-C5-O10", "value_degrees": 110.2}
{"angle": "C5-C6-C7", "value_degrees": 106.7}
{"angle": "C6-C7-C8", "value_degrees": 127.6}
{"angle": "C6-C7-C9", "value_degrees": 105.2}
{"angle": "C8-C7-C9", "value_degrees": 127.1}
{"angle": "C7-C9-O10", "value_degrees": 111.5}
{"angle": "C9-O10-C5", "value_degrees": 106.3}

CCC(=O)c1cc(F)ccc1C(=O)C(F)(F)F:

{"bond": "C1-C2", "length_angstrom": 1.517}
{"bond": "C2-C3", "length_angstrom": 1.507}
{"bond": "C3=O4", "length_angstrom": 1.216}
{"bond": "C3-C5", "length_angstrom": 1.492}
{"bond": "C5:C6", "length_angstrom": 1.393}
{"bond": "C6:C7", "length_angstrom": 1.383}
{"bond": "C7-F8", "length_angstrom": 1.338}
{"bond": "C7:C9", "length_angstrom": 1.382}
{"bond": "C9:C10", "length_angstrom": 1.390}
{"bond": "C10:C11", "length_angstrom": 1.391}
{"bond": "C11-C12", "length_angstrom": 1.497}
{"bond": "C12=O13", "length_angstrom": 1.202}
{"bond": "C12-C14", "length_angstrom": 1.548}
{"bond": "C14-F15", "length_angstrom": 1.335}
{"bond": "C14-F16", "length_angstrom": 1.341}
{"bond": "C14-F17", "length_angstrom": 1.319}
{"bond": "C11:C5", "length_angstrom": 1.400}

{"angle": "C1-C2-C3", "value_degrees": 112.6}
{"angle": "C2-C3-O4", "value_degrees": 121.9}
{"angle": "C2-C3-C5", "value_degrees": 119.5}
{"angle": "O4-C3-C5", "value_degrees": 118.7}
{"angle": "C3-C5-C6", "value_degrees": 122.2}
{"angle": "C3-C5-C11", "value_degrees": 118.0}
{"angle": "C6-C5-C11", "value_degrees": 119.8}
{"angle": "C5-C6-C7", "value_degrees": 118.9}
{"angle": "C6-C7-F8", "value_degrees": 118.6}
{"angle": "C6-C7-C9", "value_degrees": 122.4}
{"angle": "F8-C7-C9", "value_degrees": 119.0}
{"angle": "C7-C9-C10", "value_degrees": 118.4}
{"angle": "C9-C10-C11", "value_degrees": 120.6}
{"angle": "C10-C11-C12", "value_degrees": 117.2}

CCC(=O)c1ccc(C(C)(C)C)c2c(/C=N/O)nccc12:

{"bond": "C1-C2", "length_angstrom": 1.518}
{"bond": "C2-C3", "length_angstrom": 1.519}
{"bond": "C3=O4", "length_angstrom": 1.216}
{"bond": "C3-C5", "length_angstrom": 1.494}
{"bond": "C5:C6", "length_angstrom": 1.377}
{"bond": "C6:C7", "length_angstrom": 1.402}
{"bond": "C7:C8", "length_angstrom": 1.380}
{"bond": "C8-C9", "length_angstrom": 1.544}
{"bond": "C9-C10", "length_angstrom": 1.533}
{"bond": "C9-C11", "length_angstrom": 1.544}
{"bond": "C9-C12", "length_angstrom": 1.531}
{"bond": "C8:C13", "length_angstrom": 1.436}
{"bond": "C13:C14", "length_angstrom": 1.435}
{"bond": "C14-C15", "length_angstrom": 1.469}
{"bond": "C15=N16", "length_angstrom": 1.276}
{"bond": "N16-O17", "length_angstrom": 1.401}
{"bond": "C14:N18", "length_angstrom": 1.317}
{"bond": "N18:C19", "length_angstrom": 1.351}
{"bond": "C19:C20", "length_angstrom": 1.368}
{"bond": "C20:C21", "length_angstrom": 1.419}
{"bond": "C21:C5", "length_angstrom": 1.431}
{"bond": "C21:C13", "length_angstrom": 1.428}

{"angle": "C1-C2-C3", "value_degrees": 112.2}
{"angle": "C2-C3-O4", "value_degrees": 120.1}
{"angle": "C2-C3-C5", "value_degrees": 117.8}
{"angle": "O4-C3-C5", "value_degrees": 122.1}
{"angle": "C3-C5-C6", "value_degrees": 119.2}
{"angle": "C3-C5-C21", "value_degrees": 123.0}
{"angle": "C6-C5-C21", "value_degrees": 117.8}
{"angle": "C5-C6-C7", "value_degrees": 121.3}
{"angle": "C6-C7-C8", "value_degrees": 122.6}
{"angle": "C7-C8-C9", "value_degrees": 116.4}
{"angle": "C7-C8-C13", "value_degrees": 115.9}
{"angle": "C9-C8-C13", "value_degrees": 126.9}
{"angle": "C8-C9-C10", "value_degrees": 115.8}
{"angle": "C8-C9-C11", "value_degrees": 106.1}

CCC(=O)c1ccc(C(C)(C)C)c2c(/C=N\O)nccc12:

{"bond": "C1-C2", "length_angstrom": 1.518}
{"bond": "C2-C3", "length_angstrom": 1.518}
{"bond": "C3=O4", "length_angstrom": 1.215}
{"bond": "C3-C5", "length_angstrom": 1.496}
{"bond": "C5:C6", "length_angstrom": 1.376}
{"bond": "C6:C7", "length_angstrom": 1.403}
{"bond": "C7:C8", "length_angstrom": 1.380}
{"bond": "C8-C9", "length_angstrom": 1.547}
{"bond": "C9-C10", "length_angstrom": 1.533}
{"bond": "C9-C11", "length_angstrom": 1.534}
{"bond": "C9-C12", "length_angstrom": 1.544}
{"bond": "C8:C13", "length_angstrom": 1.439}
{"bond": "C13:C14", "length_angstrom": 1.440}
{"bond": "C14-C15", "length_angstrom": 1.465}
{"bond": "C15=N16", "length_angstrom": 1.291}
{"bond": "N16-O17", "length_angstrom": 1.363}
{"bond": "C14:N18", "length_angstrom": 1.324}
{"bond": "N18:C19", "length_angstrom": 1.350}
{"bond": "C19:C20", "length_angstrom": 1.365}
{"bond": "C20:C21", "length_angstrom": 1.419}
{"bond": "C21:C5", "length_angstrom": 1.430}
{"bond": "C21:C13", "length_angstrom": 1.427}

{"angle": "C1-C2-C3", "value_degrees": 112.2}
{"angle": "C2-C3-O4", "value_degrees": 120.4}
{"angle": "C2-C3-C5", "value_degrees": 117.7}
{"angle": "O4-C3-C5", "value_degrees": 121.9}
{"angle": "C3-C5-C6", "value_degrees": 119.2}
{"angle": "C3-C5-C21", "value_degrees": 122.9}
{"angle": "C6-C5-C21", "value_degrees": 117.9}
{"angle": "C5-C6-C7", "value_degrees": 121.1}
{"angle": "C6-C7-C8", "value_degrees": 122.7}
{"angle": "C7-C8-C9", "value_degrees": 116.9}
{"angle": "C7-C8-C13", "value_degrees": 115.9}
{"angle": "C9-C8-C13", "value_degrees": 126.6}
{"angle": "C8-C9-C10", "value_degrees": 112.3}
{"angle": "C8-C9-C11", "value_degrees": 114.0}